## Calculated bond strengths (isolated molecules, 298.15 K, some bonds left out, from a machine-learned potential, ±0.02 eV)

### CC(C)(C)CNS(=O)(=O)CC1CC1

bond: radicals formed, bond dissociation enthalpy (eV)
C-S: CC(C)(C)CN[S](=O)=O + [CH2]C1CC1, 3.141
N-S: CC(C)(C)C[NH] + O=[S](=O)CC1CC1, 3.238
C-C: tert-butyl radical (C[C](C)C) + [CH2]NS(=O)(=O)CC1CC1, 3.648
C-C: methyl radical ([CH3]) + C[C](C)CNS(=O)(=O)CC1CC1, 3.831
C-N: [CH2]C(C)(C)C + [NH]S(=O)(=O)CC1CC1, 3.913
C-H: CC(C)(C)[CH]NS(=O)(=O)CC1CC1 + hydrogen atom ([H]), 4.113
C-H: CC(C)(C)CNS(=O)(=O)[CH]C1CC1 + hydrogen atom ([H]), 4.238
N-H: CC(C)(C)C[N]S(=O)(=O)CC1CC1 + hydrogen atom ([H]), 4.309
C-C: [CH2]S(=O)(=O)NCC(C)(C)C + [CH]1CC1, 4.406
C-H: [CH2]C(C)(C)CNS(=O)(=O)CC1CC1 + hydrogen atom ([H]), 4.423
C-H: CC(C)(C)CNS(=O)(=O)C[C]1CC1 + hydrogen atom ([H]), 4.677
C-H: CC(C)(C)CNS(=O)(=O)CC1[CH]C1 + hydrogen atom ([H]), 4.734

### CC(=O)NN1CCOC(C=O)C1

N-N: CC([NH])=O + O=CC1C[N]CCO1, 3.094
C-N: acetyl radical (C[C]=O) + [NH]N1CCOC(C=O)C1, 3.293
C-C: CC(=O)NN1C[CH]OCC1 + formyl radical ([CH]=O), 3.496
N-H: CC(=O)[N]N1CCOC(C=O)C1 + hydrogen atom ([H]), 3.680
C-C: methyl radical ([CH3]) + O=[C]NN1CCOC(C=O)C1, 3.789
C-H: CC(=O)NN1CCOC([C]=O)C1 + hydrogen atom ([H]), 3.937
C-H: CC(=O)NN1[CH]C(C=O)OCC1 + hydrogen atom ([H]), 4.107
C-H: CC(=O)NN1[CH]COC(C=O)C1 + hydrogen atom ([H]), 4.113
C-H: CC(=O)NN1C[CH]OC(C=O)C1 + hydrogen atom ([H]), 4.236
C-H: [CH2]C(=O)NN1CCOC(C=O)C1 + hydrogen atom ([H]), 4.257

### CC(=O)CC1COC1=O

C-C: acetyl radical (C[C]=O) + [CH2]C1COC1=O, 3.656
C-C: [CH2]C(C)=O + O=C1[CH]CO1, 3.694
C-C: methyl radical ([CH3]) + O=[C]CC1COC1=O, 3.738
C-H: CC(=O)[CH]C1COC1=O + hydrogen atom ([H]), 4.053
C-H: [CH2]C(=O)CC1COC1=O + hydrogen atom ([H]), 4.179
C-H: CC(=O)C[C]1COC1=O + hydrogen atom ([H]), 4.221
C-H: CC(=O)CC1[CH]OC1=O + hydrogen atom ([H]), 4.413

### CC(=O)NC(N)C(=O)O

C-N: CC(=O)N[CH]C(=O)O + amino radical ([NH2]), 3.242
C-N: CC([NH])=O + N[CH]C(=O)O, 3.498
C-H: CC(=O)N[C](N)C(=O)O + hydrogen atom ([H]), 3.671
C-C: CC(=O)N[CH]N + O=[C]O, 3.815
C-C: methyl radical ([CH3]) + NC(N[C]=O)C(=O)O, 3.919
C-N: acetyl radical (C[C]=O) + [NH]C(N)C(=O)O, 4.260
C-H: [CH2]C(=O)NC(N)C(=O)O + hydrogen atom ([H]), 4.275
N-H: CC(=O)NC([NH])C(=O)O + hydrogen atom ([H]), 4.530
N-H: CC(=O)[N]C(N)C(=O)O + hydrogen atom ([H]), 4.766
C-O: CC(=O)NC(N)[C]=O + hydroxyl radical ([OH]), 4.908
O-H: CC(=O)NC(N)C([O])=O + hydrogen atom ([H]), 4.923